A relaxed molecule, calculated positions (Å). Atoms in no particular order

atom x y z
O1 -0.283 -1.475 2.511
O2 -1.170 -3.194 0.713
H3 -1.030 -2.619 -1.506
C4 -0.721 -2.168 0.274
H5 -0.665 -2.362 2.501
O6 -0.660 -1.867 -1.024
H7 0.907 -0.979 0.901
C8 0.695 1.253 -0.668
C9 0.983 2.571 -1.412
H10 -1.109 2.130 0.128
O11 1.487 0.340 -0.825
C12 -0.144 -1.083 1.172
C13 -0.508 1.234 0.164
C14 -0.863 0.220 0.965
H15 -1.756 0.320 1.572
H16 2.470 1.628 -1.992
O17 0.267 3.530 -1.351
O18 2.104 2.519 -2.125

Bonds of each atom but hydrogen, with their lengths:
O1: H5 0.966, C12 1.402
O2: C4 1.203
C4: O2 1.203, O6 1.334, C12 1.522
O6: H3 0.967, C4 1.334
C8: C9 1.541, O11 1.219, C13 1.463
C9: C8 1.541, O17 1.198, O18 1.330
O11: C8 1.219
C12: O1 1.402, C4 1.522, H7 1.090, C14 1.503
C13: C8 1.463, H10 1.079, C14 1.340
C14: C12 1.503, C13 1.340, H15 1.084
O17: C9 1.198
O18: C9 1.330, H16 0.972

Double bonds: O2=C4, C8=O11, C9=O17, C13=C14

SMILES: O=C(O)C(=O)/C=C\[C@@H](O)C(=O)O

Atoms in the order of the SMILES: O17, C9, O18, C8, O11, C13, C14, C12, O1, C4, O2, O6